# Conformers (computed, gas phase, atoms numbered as in the SMILES, hydrogens last, ±0.1 kcal/mol)

## FC(F)(F)O[C@@H](CCc1ccccc1)[C@@H]1C[C@@H]2CCCC[C@@H]21

conformer: shape, ΔE (kcal/mol)
1: F1-C2-O5-C6 -176°; C2-O5-C6-C7 98°; O5-C6-C7-C8 58°; C6-C7-C8-C9 85°; C7-C8-C9-C10 -117°, 0.00
2: F1-C2-O5-C6 -178°; C2-O5-C6-C7 104°; O5-C6-C7-C8 60°; C6-C7-C8-C9 -178°; C7-C8-C9-C10 -93°, 2.11
3: F1-C2-O5-C6 176°; C2-O5-C6-C7 125°; O5-C6-C7-C8 -64°; C6-C7-C8-C9 -173°; C7-C8-C9-C10 163°, 2.15
4: F1-C2-O5-C6 71°; C2-O5-C6-C7 150°; O5-C6-C7-C8 -64°; C6-C7-C8-C9 180°; C7-C8-C9-C10 85°, 2.60
5: F1-C2-O5-C6 -58°; C2-O5-C6-C7 108°; O5-C6-C7-C8 -176°; C6-C7-C8-C9 57°; C7-C8-C9-C10 63°, 2.61

## FC(F)(F)O[C@@H](CCc1ccccc1)[C@@H]1C[C@@H]2CCCC[C@H]21

1: F1-C2-O5-C6 -179°; C2-O5-C6-C7 110°; O5-C6-C7-C8 180°; C6-C7-C8-C9 57°; C7-C8-C9-C10 61°; C16 on C17 equatorial; C15 on C22 equatorial, 0.00
2: F1-C2-O5-C6 178°; C2-O5-C6-C7 122°; O5-C6-C7-C8 -64°; C6-C7-C8-C9 -178°; C7-C8-C9-C10 -86°; C16 on C17 equatorial; C15 on C22 equatorial, 0.50
3: F1-C2-O5-C6 63°; C2-O5-C6-C7 105°; O5-C6-C7-C8 -165°; C6-C7-C8-C9 -77°; C7-C8-C9-C10 115°; C16 on C17 equatorial; C15 on C22 equatorial, 0.75
4: F1-C2-O5-C6 -176°; C2-O5-C6-C7 103°; O5-C6-C7-C8 67°; C6-C7-C8-C9 -66°; C7-C8-C9-C10 -64°; C16 on C17 equatorial; C15 on C22 equatorial, 1.87

## FC(F)(F)O[C@@H](CCc1ccccc1)[C@@H]1C[C@H]2CCCC[C@@H]21

1: F1-C2-O5-C6 166°; C2-O5-C6-C7 76°; O5-C6-C7-C8 -103°; C6-C7-C8-C9 -60°; C7-C8-C9-C10 -75°, 0.00
2: F1-C2-O5-C6 47°; C2-O5-C6-C7 75°; O5-C6-C7-C8 57°; C6-C7-C8-C9 -177°; C7-C8-C9-C10 78°, 0.18
3: F1-C2-O5-C6 -72°; C2-O5-C6-C7 -79°; O5-C6-C7-C8 -50°; C6-C7-C8-C9 -60°; C7-C8-C9-C10 98°, 0.62
4: F1-C2-O5-C6 -176°; C2-O5-C6-C7 104°; O5-C6-C7-C8 -172°; C6-C7-C8-C9 173°; C7-C8-C9-C10 89°, 1.25

## FC(F)(F)O[C@@H](CCc1ccccc1)[C@@H]1C[C@H]2CCCC[C@H]21

1: F1-C2-O5-C6 -177°; C2-O5-C6-C7 101°; O5-C6-C7-C8 71°; C6-C7-C8-C9 -63°; C7-C8-C9-C10 116°, 0.00
2: F1-C2-O5-C6 62°; C2-O5-C6-C7 104°; O5-C6-C7-C8 -170°; C6-C7-C8-C9 -176°; C7-C8-C9-C10 -22°, 0.92
3: F1-C2-O5-C6 177°; C2-O5-C6-C7 128°; O5-C6-C7-C8 -74°; C6-C7-C8-C9 -66°; C7-C8-C9-C10 -58°, 1.00
4: F1-C2-O5-C6 -177°; C2-O5-C6-C7 105°; O5-C6-C7-C8 51°; C6-C7-C8-C9 70°; C7-C8-C9-C10 61°, 1.12
5: F1-C2-O5-C6 180°; C2-O5-C6-C7 123°; O5-C6-C7-C8 -64°; C6-C7-C8-C9 -179°; C7-C8-C9-C10 93°, 1.33

## CC(=O)NC/C=C/N(C)C

1: C1-C2-N4-C5 178°; C2-N4-C5-C6 156°; N4-C5-C6-C7 112°; C6-C7-N8-C9 -8°, 0.00
2: C1-C2-N4-C5 176°; C2-N4-C5-C6 158°; N4-C5-C6-C7 111°; C6-C7-N8-C9 -8°, 0.02
3: C1-C2-N4-C5 -173°; C2-N4-C5-C6 100°; N4-C5-C6-C7 113°; C6-C7-N8-C9 -145°, 0.11
4: C1-C2-N4-C5 -173°; C2-N4-C5-C6 102°; N4-C5-C6-C7 119°; C6-C7-N8-C9 8°, 0.15
5: C1-C2-N4-C5 174°; C2-N4-C5-C6 -81°; N4-C5-C6-C7 100°; C6-C7-N8-C9 147°, 0.21

## CC(=O)NC/C=C\N(C)C

1: C1-C2-N4-C5 -180°; C2-N4-C5-C6 -156°; N4-C5-C6-C7 78°; C6-C7-N8-C9 157°, 0.00
2: C1-C2-N4-C5 -180°; C2-N4-C5-C6 -168°; N4-C5-C6-C7 -35°; C6-C7-N8-C9 -65°, 0.01
3: C1-C2-N4-C5 180°; C2-N4-C5-C6 -163°; N4-C5-C6-C7 79°; C6-C7-N8-C9 156°, 0.01
4: C1-C2-N4-C5 -178°; C2-N4-C5-C6 -172°; N4-C5-C6-C7 81°; C6-C7-N8-C9 12°, 0.03
5: C1-C2-N4-C5 174°; C2-N4-C5-C6 -89°; N4-C5-C6-C7 -133°; C6-C7-N8-C9 161°, 0.96